## Calculated conformers of CC(=O)[C@@H]1CC[C@@H](C)[C@@H]2CCCC[C@@]2(O)C1 (gas phase, atoms numbered as in the SMILES, hydrogens last, machine-learned potential, ±0.004 eV)

| conformer | shape | energy above the lowest (eV) |
| --- | --- | --- |
| 1 | C1-C2-C4-C5 -156°; C13-C14-O15-H38 177°; C7 on C9 equatorial; O15 on C14 axial; C16 on C14 equatorial | 0.000 |
| 2 | C1-C2-C4-C5 55°; C13-C14-O15-H38 -50°; C7 on C9 equatorial; O15 on C14 axial; C16 on C14 equatorial | 0.021 |
| 3 | C1-C2-C4-C5 -71°; C13-C14-O15-H38 60°; C7 on C9 equatorial; O15 on C14 axial; C16 on C14 equatorial | 0.064 |
| 4 | C1-C2-C4-C5 -152°; C13-C14-O15-H38 -179°; C7 on C9 equatorial; O15 on C14 axial; C16 on C14 equatorial | 0.074 |
| 5 | C1-C2-C4-C5 -51°; C13-C14-O15-H38 92°; hydrogen bond O15-H···O3 1.96 Å | 0.097 |